Geometry, computed (gas phase, Å, at the energy minimum)

34
C11H20N2O
H 1.8365 2.6383 -0.4627
H 0.9520 -1.8751 1.2084
C 1.4517 0.8329 1.9707
C 0.1688 1.6663 -1.5153
C -1.1113 -0.3853 -2.2089
H 0.6501 2.0190 -2.4257
C 0.1173 1.0473 2.6796
C -0.8983 -0.0091 2.2607
C 0.7122 -1.6992 0.1589
H 0.3202 2.6718 0.4098
H 2.2562 0.3863 0.0368
H -0.3972 -2.7106 -1.2368
C 0.9426 2.0571 -0.2401
H 0.2685 1.0255 3.7599
H 1.6537 -1.7925 -0.3991
N -0.2918 -2.6862 -0.2311
H 1.9051 -0.0877 2.3483
H -0.5633 -0.9946 2.5947
N -0.9806 -1.1873 -3.1902
H -0.0027 -3.6100 0.0580
H -0.2790 2.0379 2.4413
H -1.5085 0.9492 0.4461
H 2.1466 1.6402 2.2139
H 0.9726 -0.2790 -2.0193
C 0.0966 0.1252 -1.5041
O -2.2399 -1.5399 -3.7101
H -0.8361 2.0905 -1.5061
H -1.8568 0.1732 2.7488
H -2.1036 -0.0660 -1.8959
H -2.0079 -2.1092 -4.4467
H -1.8088 -0.7861 0.4656
C 1.3043 0.7340 0.4540
C -1.0906 -0.0169 0.7471
C 0.2214 -0.2602 -0.0105

Structure: NC[C@@]12CCCC[C@@H]1CC[C@@H]2/C=N/O

34
C11H20N2O
H -1.9545 0.8367 1.1785
H -2.0450 -1.6032 1.3472
H 3.0620 1.1761 0.2189
H 1.7421 -0.6559 -1.8338
H -0.4223 3.1984 0.4390
C -1.2971 1.3449 0.4707
C 2.8051 0.1836 -0.1647
H -2.8798 -0.6296 -0.7784
C -0.7182 -0.9869 -0.2731
H -0.7213 -2.7069 1.0636
N -0.8309 2.5713 1.1185
H 0.4712 -1.5288 2.7441
C -0.9842 -1.6510 1.0969
O -3.0535 -1.2403 -3.0251
H 0.0509 -1.5445 -0.8059
H -0.7806 -0.3039 2.8019
C -0.1373 -0.8677 2.1269
H -1.6152 3.0644 1.5222
C 2.0516 -0.5925 0.9064
H 0.8752 2.0748 -0.8169
C 0.6349 1.0403 -1.0814
H -1.8922 1.5425 -0.4294
N -1.8142 -1.3512 -2.3678
H 1.8549 -1.6055 0.5395
H 2.6638 -0.7068 1.8035
H -0.0115 1.0794 -1.9628
C 0.7363 0.0825 1.2998
C -0.1421 0.4105 0.0773
H -2.8524 -1.5744 -3.9015
H 2.4752 0.8940 -2.1818
C 1.9440 0.3319 -1.4122
H 3.7436 -0.3175 -0.4061
H 0.9578 1.0013 1.8436
C -1.9162 -0.9661 -1.1576

Structure: NC[C@@]12CCCC[C@@H]1CC[C@H]2/C=N/O

34
C11H20N2O
H 0.0825 -2.0837 -0.3634
C -0.9481 0.0862 -1.3015
H 1.0935 0.0834 -4.2958
C 0.1036 -0.2146 2.3863
H 0.7061 2.8387 0.6868
C -0.8339 1.1752 -2.3192
C 0.7022 -1.6097 2.2549
C -2.2916 0.1284 -0.5522
C -0.6280 0.2486 1.1290
H -3.0703 -0.4287 -1.0717
C -1.9746 -0.4088 0.8407
H -1.8851 -1.4975 0.8226
H -0.5791 -0.1666 3.2377
O 0.6576 -0.0227 -3.4480
H 0.9160 0.4870 2.6031
C 1.2223 1.1500 -0.3714
N 0.6547 2.4987 -0.2633
H -2.7328 -0.1500 1.5798
N -0.1099 1.1649 -3.3708
H 1.4902 -1.3596 -1.1054
H -0.8366 1.3181 1.2287
H -0.0944 -2.3496 2.1372
H -0.8653 -0.8521 -1.8515
H -2.6271 1.1649 -0.4642
C 0.8494 -1.3169 -0.2211
H 2.4619 -0.9836 1.1914
C 0.1649 0.0613 -0.1849
H 1.1835 3.1445 -0.8325
H -1.4193 2.0790 -2.2109
H 1.6540 1.0372 -1.3656
H 1.2424 -1.8704 3.1662
H 2.0540 -2.6675 0.9392
H 2.0330 0.9862 0.3452
C 1.6242 -1.6702 1.0443

Structure: NC[C@@]12CCCC[C@@H]1CC[C@H]2/C=N\O